# Geometry (calculated, gas phase, Å, at the energy minimum)

13
C5H6O2
C 0.8163 2.6115 0.7082
C 0.6513 1.4331 0.9016
C -1.1387 -1.4161 -0.2915
C 0.4711 -0.0163 1.0306
H -0.1946 -0.2402 1.8629
O 0.5701 -0.3053 -1.4053
O -1.6070 -1.9447 -1.4534
H 0.8638 0.6109 -1.3660
H 1.4420 -0.4666 1.2506
H -1.0588 -1.5919 -2.1630
H -1.6789 -1.7336 0.5847
H 0.9542 3.6551 0.5704
C -0.0908 -0.5960 -0.2297

Structure: C#CC/C(O)=C/O

16
C6H8O2
H -1.4738 -1.4645 -1.7811
H 1.1087 0.8396 -2.0537
C -2.6874 -1.3099 1.1748
H 3.2966 1.4126 0.9871
C -0.2681 0.0879 -1.0127
C 2.4291 0.7711 1.1036
C -1.5954 -0.5856 -1.1446
O 0.2692 0.3981 -2.2274
C 0.3478 0.3987 0.1274
C -2.1900 -0.9813 0.1282
H 2.7330 -0.2752 1.0470
O 1.5314 1.0945 0.0556
H -3.1329 -1.6049 2.0920
H -0.0590 0.1748 1.1022
H -2.2764 0.0850 -1.6732
H 1.9673 0.9591 2.0748

Structure: C#CC/C(O)=C/OC